# Conformers (computed, gas phase, atoms numbered as in the SMILES, hydrogens last, ±0.4 kJ/mol)

## FC(F)[C@@H]1CCCC[C@@H]2C[C@H]2C1

conformer: shape, relative energy (kJ/mol)
- 1: F1-C2-C4-C5 180°, 0.00
- 2: F1-C2-C4-C5 60°, 1.87
- 3: F1-C2-C4-C5 -56°, 6.79

## FC(F)[C@@H]1CCCC[C@H]2C[C@@H]2C1

- 1: F1-C2-C4-C5 -178°, 0.00
- 2: F1-C2-C4-C5 65°, 14.04
- 3: F1-C2-C4-C5 64°, 29.98

## FC(F)[C@@H]1CCCC[C@H]2C[C@H]2C1

- 1: F1-C2-C4-C5 -177°, 0.00
- 2: F1-C2-C4-C5 -174°, 2.47
- 3: F1-C2-C4-C5 71°, 8.30
- 4: F1-C2-C4-C5 -172°, 13.56
- 5: F1-C2-C4-C5 67°, 26.22

## FC(F)[C@@H]1CCCC[C@@H]2C[C@@H]3CCCO[C@@H]3[C@H]21

- 1: F1-C2-C4-C5 -66°; C10 on C11 axial; C17 on C16 equatorial, 0.00
- 2: F1-C2-C4-C5 -177°; C10 on C11 axial; C17 on C16 equatorial, 3.53
- 3: F1-C2-C4-C5 55°, 12.97
- 4: F1-C2-C4-C5 -61°, 14.33
- 5: F1-C2-C4-C5 -172°, 18.61

## FC(F)[C@@H]1CCCC[C@@H]2C[C@@H]3CCCO[C@H]3[C@H]21

- 1: F1-C2-C4-C5 -61°; C10 on C11 equatorial; C17 on C16 equatorial, 0.00
- 2: F1-C2-C4-C5 66°; C10 on C11 equatorial; C17 on C16 equatorial, 11.91
- 3: F1-C2-C4-C5 171°; C10 on C11 equatorial; C17 on C16 equatorial, 15.51
- 4: F1-C2-C4-C5 -61°, 21.68
- 5: F1-C2-C4-C5 -24°; C10 on C11 equatorial; C17 on C16 equatorial, 28.69

## FC(F)[C@@H]1CCCC[C@@H]2C[C@H]3CCCO[C@H]3[C@@H]21

- 1: F1-C2-C4-C5 -54°; C10 on C11 axial; C17 on C16 equatorial, 0.00
- 2: F1-C2-C4-C5 -66°, 6.39
- 3: F1-C2-C4-C5 -57°, 7.33
- 4: F1-C2-C4-C5 -171°, 11.67
- 5: F1-C2-C4-C5 50°, 11.70